One bond to hydrogen stretched or pressed, calculated positions (Å) and forces (eV/Å, ±0.009). Atoms in the order of the SMILES, hydrogens last

molecule	bond	relaxed length (Å)	length (Å)	force on H, away from its neighbour (eV/Å)	energy above the relaxed shape (eV)
[N-]=[N+]=NC(=O)/C=C\CO	C7–H11	1.084	1.300	-4.107	0.545
NCN[C@H](CF)C(=O)O	C4–H15	1.092	0.960	6.328	0.364
Cc1ccc([C@](N)(O)CC2CCC2)cc1	C1–H18	1.090	0.960	6.272	0.355

# [N-]=[N+]=NC(=O)/C=C\CO

atom	x (Å)	y (Å)	z (Å)	Fx (eV/Å)	Fy (eV/Å)	Fz (eV/Å)
N1	-2.613	2.772	-1.854	0.022	-0.061	0.025
N2	-2.352	1.761	-1.444	-0.024	0.076	-0.031
N3	-2.169	0.600	-1.010	0.025	-0.041	0.018
C4	-0.849	0.423	-0.519	0.042	0.069	0.012
O5	-0.019	1.310	-0.530	-0.013	-0.017	-0.003
C6	-0.660	-0.942	-0.012	-0.054	-0.277	0.038
C7	0.412	-1.332	0.691	0.068	-3.525	1.148
C8	1.594	-0.474	1.069	0.119	-0.150	0.072
O9	2.360	-0.064	-0.043	-0.049	-0.006	0.001
H10	-1.463	-1.634	-0.222	0.003	0.021	0.002
H11	0.432	-2.570	1.087	-0.091	3.906	-1.265
H12	2.262	-1.047	1.707	-0.013	0.020	-0.009
H13	1.242	0.390	1.640	-0.041	-0.011	-0.009
H14	1.825	0.600	-0.493	0.007	-0.002	0.001

# NCN[C@H](CF)C(=O)O

atom	x (Å)	y (Å)	z (Å)	Fx (eV/Å)	Fy (eV/Å)	Fz (eV/Å)
N1	-1.110	1.302	-1.461	0.009	-0.001	0.017
C2	-1.441	-0.039	-0.988	-0.025	-0.009	0.036
N3	-0.315	-0.722	-0.382	0.087	-0.066	-0.080
C4	0.336	-0.004	0.710	3.783	-4.187	-2.101
C5	1.608	0.702	0.295	0.074	-0.097	-0.058
F6	2.403	-0.207	-0.405	0.013	0.025	0.006
C7	0.615	-0.950	1.888	0.073	-0.103	-0.028
O8	1.250	-0.610	2.848	-0.023	0.010	-0.004
O9	0.063	-2.156	1.762	0.011	0.008	0.049
H10	-0.633	1.261	-2.352	0.009	0.000	-0.017
H11	-1.948	1.849	-1.599	-0.011	0.002	0.005
H12	-1.824	-0.699	-1.770	0.004	0.012	0.011
H13	-2.218	0.064	-0.231	0.005	0.008	-0.017
H14	0.377	-0.970	-1.079	-0.024	-0.013	0.008
H15	-0.264	0.666	1.047	-3.977	4.407	2.193
H16	2.164	1.036	1.167	0.002	0.002	0.003
H17	1.382	1.525	-0.376	-0.003	0.004	0.006
H18	-0.363	-2.140	0.883	-0.007	0.000	-0.028

# Cc1ccc([C@](N)(O)CC2CCC2)cc1

atom	x (Å)	y (Å)	z (Å)	Fx (eV/Å)	Fy (eV/Å)	Fz (eV/Å)
C1	0.439	-1.541	-4.151	-3.005	5.126	0.585
C2	0.704	-0.906	-2.814	-0.067	0.094	-0.043
C3	0.595	0.474	-2.642	-0.001	0.009	0.047
C4	0.807	1.062	-1.402	0.010	-0.015	0.003
C5	1.138	0.280	-0.293	-0.007	0.032	0.003
C6	1.322	0.930	1.069	0.034	0.005	-0.006
N7	2.049	2.170	0.896	0.020	-0.020	-0.065
O8	1.971	0.034	1.975	0.019	-0.006	-0.002
C9	-0.016	1.258	1.730	-0.013	-0.021	-0.002
C10	-0.951	0.085	1.930	0.002	-0.007	0.017
C11	-1.842	-0.409	0.763	-0.018	0.044	-0.003
C12	-2.978	-0.628	1.784	-0.006	-0.017	-0.002
C13	-2.247	0.349	2.728	0.017	-0.017	0.003
C14	1.249	-1.097	-0.460	0.013	-0.012	0.027
C15	1.039	-1.679	-1.706	0.014	-0.028	-0.055
H16	0.731	-0.880	-4.964	-0.055	0.079	0.011
H17	-0.622	-1.762	-4.269	-0.048	0.098	0.001
H18	0.921	-2.366	-4.243	3.161	-5.386	-0.582
H19	0.344	1.098	-3.491	-0.004	-0.006	-0.004
H20	0.726	2.133	-1.285	-0.006	0.005	-0.001
H21	2.262	2.563	1.803	0.005	0.010	0.030
H22	2.920	2.012	0.404	-0.031	0.003	0.025
H23	2.820	-0.204	1.591	-0.028	0.002	0.008
H24	0.214	1.703	2.703	-0.001	0.008	0.005
H25	-0.507	2.023	1.126	0.001	0.006	0.000
H26	-0.411	-0.756	2.369	-0.004	0.007	0.000
H27	-2.073	0.415	0.085	0.008	-0.016	0.011
H28	-1.503	-1.259	0.177	0.010	-0.017	-0.013
H29	-3.994	-0.383	1.483	-0.005	0.003	-0.006
H30	-2.961	-1.643	2.180	0.001	0.007	0.000
H31	-2.243	0.137	3.795	0.000	-0.001	0.003
H32	-2.589	1.373	2.570	-0.004	0.014	-0.005
H33	1.485	-1.721	0.391	-0.003	0.011	-0.003
H34	1.135	-2.752	-1.815	-0.010	0.004	0.012